Reaction energies (computed, gas phase, 298.15 K, ±0.7 kcal/mol):

| reaction | ΔH (kcal/mol) |
| --- | --- |
| CN=C(C)CC(=O)OCSC + water, O = CSCOC(=O)CC(C)=O + methylamine, CN | 0.8 |
| CC(=O)CC(=O)O + CSCO = CSCOC(=O)CC(C)=O + water, O | -2.6 |
| CC(=O)CC(=O)OCS(C)=O + water, O = CSCOC(=O)CC(C)=O + hydrogen peroxide, OO | 50.7 |
| acetone, CC(C)=O + CSCOC(C)=O = CSCOC(=O)CC(C)=O + methane, C | -0.8 |
| O=[N+]([O-])c1cccc(-c2oc(CO)cc2F)c1 + water, O = OCc1cc(F)c(-c2ccccc2)o1 + nitric acid, O[N+](=O)[O-] | 30.2 |
| OCc1cc(F)c(-c2ccccc2Cl)o1 + hydrogen chloride, Cl = OCc1cc(F)c(-c2ccccc2)o1 + chlorine, ClCl | 25.9 |
| O=Cc1cc(F)c(-c2ccccc2)o1 + hydrogen, [H][H] = OCc1cc(F)c(-c2ccccc2)o1 | -15.2 |
| methanol, CO + Cc1cc(F)c(-c2ccccc2)o1 = OCc1cc(F)c(-c2ccccc2)o1 + methane, C | -3.3 |
| CN(CCl)c1coc(Cc2ccccc2)n1 + hydrogen chloride, Cl = CN(C)c1coc(Cc2ccccc2)n1 + chlorine, ClCl | 33.8 |
| CN(C)c1coc(C(Cl)c2ccccc2)n1 + hydrogen chloride, Cl = CN(C)c1coc(Cc2ccccc2)n1 + chlorine, ClCl | 25.9 |
| CN(C)c1coc(Cc2ccccc2[N+](=O)[O-])n1 + water, O = CN(C)c1coc(Cc2ccccc2)n1 + nitric acid, O[N+](=O)[O-] | 29.2 |
| CN(C)c1coc(Cc2cccc(Cl)c2)n1 + hydrogen chloride, Cl = CN(C)c1coc(Cc2ccccc2)n1 + chlorine, ClCl | 29.5 |
| NCC#CC(Cl)CN + hydrogen chloride, Cl = NCC#CCCN + chlorine, ClCl | 28.6 |
| NCC=CCCN = NCC#CCCN + hydrogen, [H][H] | 39.1 |
| NCCC#CC(N)Cl + hydrogen chloride, Cl = NCC#CCCN + chlorine, ClCl | 32.1 |
| CCC#CCN + methylamine, CN = NCC#CCCN + methane, C | -5.3 |